A distorted molecule: calculated positions (Å), displacements from the relaxed shape (Å), forces (kJ/mol/Å, ±0.9) and work on the way back, half of force times distance (kJ/mol); atoms in the order of the SMILES, hydrogens last

## N[C@H]1C=C[C@@H](Br)C=C1

Positions:
N1 1.969 -1.132 -0.436
C2 0.508 -0.979 -0.510
C3 -0.189 -1.193 0.694
C4 -0.886 -0.234 1.373
C5 -1.230 1.113 0.710
Br6 -0.509 2.511 1.892
C7 -0.611 1.276 -0.659
C8 0.196 0.413 -1.272
H9 2.370 -0.322 0.073
H10 2.412 -1.100 -1.344
H11 0.160 -1.737 -1.268
H12 0.056 -2.117 1.245
H13 -1.391 -0.409 2.304
H14 -2.202 1.369 0.699
H15 -0.832 2.252 -1.198
H16 0.484 0.516 -2.195

Displacements:
N1 0.034 0.017 0.004
C2 0.024 -0.007 0.090
C3 -0.028 -0.050 -0.045
C4 0.035 -0.017 0.048
C5 -0.007 0.023 0.022
Br6 -0.012 -0.020 0.035
C7 0.033 0.011 0.009
C8 0.085 0.083 -0.025
H9 0.064 0.048 -0.019
H10 0.022 0.031 0.000
H11 0.008 0.053 -0.022
H12 0.010 -0.041 -0.003
H13 -0.048 -0.019 -0.001
H14 0.084 0.054 -0.008
H15 0.024 0.054 -0.025
H16 -0.026 0.008 0.044

Forces:
N1 47.4 40.4 123.8
C2 101.2 160.7 -568.0
C3 -85.2 63.1 410.7
C4 -45.9 19.5 -204.3
C5 431.1 -177.3 -24.7
Br6 16.2 28.0 17.6
C7 -38.3 189.1 -71.0
C8 -237.9 -272.3 685.6
H9 -43.9 -71.6 -27.1
H10 -31.6 -10.8 -15.4
H11 37.3 32.7 67.3
H12 -28.1 35.4 -43.1
H13 13.9 -22.5 29.4
H14 -326.2 43.8 1.9
H15 9.0 -116.0 84.2
H16 181.0 57.9 -467.1

Work:
N1 -1.4
C2 24.9
C3 9.6
C4 5.9
C5 3.8
Br6 0.1
C7 -0.1
C8 30.0
H9 2.9
H10 0.5
H11 -0.3
H12 0.8
H13 0.1
H14 12.5
H15 4.1
H16 12.4

Sum of the work: 105.8 kJ/mol. Energy above the relaxed shape: 104.9 kJ/mol